## Enthalpies of isomers (computed, gas phase, 298.15 K)

### C9H11NOS (±2 kJ/mol)

| isomer | relative enthalpy (kJ/mol) |
| --- | --- |
| N#CCC[C@@H](CO)c1cccs1 | 14.0 |
| CN(C)C(=C=O)Cc1cccs1 | 149.2 |
| CN(C)CC(=C=O)c1cccs1 | 122.9 |
| CSCNc1cccc(C=O)c1 | 6.6 |
| O=N[C@@H](S)CCc1ccccc1 | 185.0 |
| COC(=S)Cc1ccc(N)cc1 | 0.0 |

### C9H18O4 (±1 kJ/mol)

| isomer | relative enthalpy (kJ/mol) |
| --- | --- |
| CC(C)(C)[C@@H](O)[C@@H](O)CCC(=O)O | 9.5 |
| CC(C)(C)[C@@H](O)[C@H](O)CCC(=O)O | 0.0 |